**Bonds broken and formed, computed (isolated molecules, 298.15 K, bond dissociation enthalpies in kJ/mol, ±1.9 kJ/mol)**

ClCC1=CC1CCl + F (hydrogen fluoride) → FCCl + ClCC1=CC1: ΔH 70.3 kJ/mol
  broken: C-C in ClCC1=CC1CCl 376.0, F-H in F (hydrogen fluoride) 570.3
  formed: C-F in FCCl 459.0, C-H in ClCC1=CC1 417.0